Conformers of CCOCC(C)(C)c1cn[nH]c1, calculated (isolated molecules, atoms numbered as in the SMILES, hydrogens last, from a machine-learned potential, ±0.1 kcal/mol)

conformer: shape | energy above the lowest (kcal/mol)
- 1: C1-C2-O3-C4 179°; C2-O3-C4-C5 177°; O3-C4-C5-C6 -61°; C4-C5-C8-C9 -67° | 0.00
- 2: C1-C2-O3-C4 180°; C2-O3-C4-C5 -177°; O3-C4-C5-C6 -176°; C4-C5-C8-C9 121° | 0.00
- 3: C1-C2-O3-C4 180°; C2-O3-C4-C5 -176°; O3-C4-C5-C6 -176°; C4-C5-C8-C9 -64° | 0.19
- 4: C1-C2-O3-C4 -179°; C2-O3-C4-C5 179°; O3-C4-C5-C6 -60°; C4-C5-C8-C9 165° | 1.01